Computed electron affinities of radicals (isolated molecules, 298.15 K, ±0.02 eV):

| radical | anion | electron affinity (eV) |
| --- | --- | --- |
| C=NCC[NH] | C=NCC[NH-] | 0.984 |
| [NH]CN1CCOCC1 | [NH-]CN1CCOCC1 | 1.174 |
| O=C[C]1C=CCC=C1 | O=C[C-]1C=CCC=C1 | 1.712 |
| [O]N=CC1CCOCS1 | [O-]N=CC1CCOCS1 | 1.919 |
| CC(C)c1nc([O])co1 | CC(C)c1nc([O-])co1 | 1.938 |
| CCC=CCC[O] | CCC=CCC[O-] | 1.968 |
| NCCSCC[O] | NCCSCC[O-] | 2.528 |
| COC(=O)C=C(C)[O] | COC(=O)C=C(C)[O-] | 2.755 |
| [C]#CCCCC(C)C | [C-]#CCCCC(C)C | 2.925 |
| [O]c1nncn1B(O)O | [O-]c1nncn1B(O)O | 3.161 |
| [O]B(O)n1cnnc1O | [O-]B(O)n1cnnc1O | 4.904 |